# Computed conformers of CC(=O)N[C@H]1CC[C@H](OC(C)=O)C1=O (gas phase, atoms numbered as in the SMILES, hydrogens last, machine-learned potential, ±0.1 kcal/mol)

{"conformer": "1", "shape": "C1-C2-N4-C5 -173°; C2-N4-C5-C6 -71°; C7-C8-O9-C10 -71°; C8-O9-C10-C11 -178°", "delta_e_kcal_per_mol": 0.00}
{"conformer": "2", "shape": "C1-C2-N4-C5 172°; C2-N4-C5-C6 73°; C7-C8-O9-C10 -74°; C8-O9-C10-C11 -179°", "delta_e_kcal_per_mol": 0.32}
{"conformer": "3", "shape": "C1-C2-N4-C5 172°; C2-N4-C5-C6 76°; C7-C8-O9-C10 86°; C8-O9-C10-C11 179°", "delta_e_kcal_per_mol": 1.39}
{"conformer": "4", "shape": "C1-C2-N4-C5 -174°; C2-N4-C5-C6 -72°; C7-C8-O9-C10 82°; C8-O9-C10-C11 177°", "delta_e_kcal_per_mol": 1.55}
{"conformer": "5", "shape": "C1-C2-N4-C5 172°; C2-N4-C5-C6 76°; C7-C8-O9-C10 136°; C8-O9-C10-C11 178°", "delta_e_kcal_per_mol": 1.78}